Bond lengths and angles (computed, gas phase, atoms numbered as in the SMILES, hydrogens last):

**CC(C)C[C@@H](C)[C@@H]1CCC[C@@H](N(Cc2cnc[nH]2)P(C)C)O1**

bond: length (Å)
- C1-C2: 1.524
- C2-C3: 1.525
- C2-C4: 1.530
- C4-C5: 1.537
- C5-C6: 1.527
- C5-C7: 1.526
- C7-C8: 1.520
- C8-C9: 1.524
- C9-C10: 1.525
- C10-C11: 1.523
- C11-N12: 1.455
- N12-C13: 1.465
- C13-C14: 1.491
- C14:C15: 1.368
- C15:N16: 1.379
- N16:C17: 1.310
- C17:N18: 1.360
- N12-P19: 1.695
- P19-C20: 1.837
- P19-C21: 1.839
- C11-O22: 1.423
- O22-C7: 1.426
- N18:C14: 1.377
- C1-H23: 1.091
- C1-H24: 1.093
- C1-H25: 1.091
- C2-H26: 1.091
- C3-H27: 1.090
- C3-H28: 1.089
- C3-H29: 1.093
- C4-H30: 1.096
- C4-H31: 1.096
- C5-H32: 1.094
- C6-H33: 1.088
- C6-H34: 1.093
- C6-H35: 1.089
- C7-H36: 1.102
- C8-H37: 1.090
- C8-H38: 1.094
- C9-H39: 1.091
- C9-H40: 1.092
- C10-H41: 1.090
- C10-H42: 1.092
- C11-H43: 1.093
- C13-H44: 1.090
- C13-H45: 1.091
- C15-H46: 1.077
- C17-H47: 1.076
- N18-H48: 1.004
- C20-H49: 1.091
- C20-H50: 1.091
- C20-H51: 1.090
- C21-H52: 1.091
- C21-H53: 1.092
- C21-H54: 1.091

angle: value (degrees)
- C1-C2-C3: 109.7
- C1-C2-C4: 109.7
- C3-C2-C4: 111.3
- C2-C4-C5: 116.8
- C4-C5-C6: 109.8
- C4-C5-C7: 111.6
- C6-C5-C7: 110.6
- C5-C7-C8: 114.6
- C5-C7-O22: 106.9
- C8-C7-O22: 109.1
- C7-C8-C9: 110.1
- C8-C9-C10: 111.1
- C9-C10-C11: 113.1
- C10-C11-N12: 115.4

**CC(C)C[C@@H](C)[C@@H]1CCC[C@H](N(Cc2cnc[nH]2)P(C)C)O1**

bond: length (Å)
- C1-C2: 1.525
- C2-C3: 1.525
- C2-C4: 1.529
- C4-C5: 1.530
- C5-C6: 1.525
- C5-C7: 1.527
- C7-C8: 1.523
- C8-C9: 1.525
- C9-C10: 1.526
- C10-C11: 1.521
- C11-N12: 1.438
- N12-C13: 1.472
- C13-C14: 1.495
- C14:C15: 1.368
- C15:N16: 1.377
- N16:C17: 1.312
- C17:N18: 1.359
- N12-P19: 1.709
- P19-C20: 1.836
- P19-C21: 1.829
- C11-O22: 1.418
- O22-C7: 1.423
- N18:C14: 1.378
- C1-H23: 1.091
- C1-H24: 1.090
- C1-H25: 1.092
- C2-H26: 1.094
- C3-H27: 1.091
- C3-H28: 1.090
- C3-H29: 1.092
- C4-H30: 1.091
- C4-H31: 1.097
- C5-H32: 1.095
- C6-H33: 1.089
- C6-H34: 1.088
- C6-H35: 1.093
- C7-H36: 1.104
- C8-H37: 1.090
- C8-H38: 1.094
- C9-H39: 1.090
- C9-H40: 1.094
- C10-H41: 1.090
- C10-H42: 1.091
- C11-H43: 1.099
- C13-H44: 1.091
- C13-H45: 1.088
- C15-H46: 1.076
- C17-H47: 1.076
- N18-H48: 1.006
- C20-H49: 1.089
- C20-H50: 1.091
- C20-H51: 1.091
- C21-H52: 1.091
- C21-H53: 1.088
- C21-H54: 1.091

angle: value (degrees)
- C1-C2-C3: 109.9
- C1-C2-C4: 109.1
- C3-C2-C4: 111.9
- C2-C4-C5: 116.1
- C4-C5-C6: 111.7
- C4-C5-C7: 110.3
- C6-C5-C7: 110.7
- C5-C7-C8: 114.1
- C5-C7-O22: 106.8
- C8-C7-O22: 109.6
- C7-C8-C9: 110.8
- C8-C9-C10: 110.7
- C9-C10-C11: 108.8
- C10-C11-N12: 114.6

**CC(C)C[C@@H](C)[C@H]1CCC[C@@H](N(Cc2cnc[nH]2)P(C)C)O1**

bond: length (Å)
- C1-C2: 1.524
- C2-C3: 1.524
- C2-C4: 1.529
- C4-C5: 1.539
- C5-C6: 1.528
- C5-C7: 1.526
- C7-C8: 1.519
- C8-C9: 1.524
- C9-C10: 1.527
- C10-C11: 1.521
- C11-N12: 1.429
- N12-C13: 1.465
- C13-C14: 1.493
- C14:C15: 1.370
- C15:N16: 1.378
- N16:C17: 1.314
- C17:N18: 1.356
- N12-P19: 1.716
- P19-C20: 1.842
- P19-C21: 1.829
- C11-O22: 1.443
- O22-C7: 1.429
- N18:C14: 1.370
- C1-H23: 1.090
- C1-H24: 1.090
- C1-H25: 1.092
- C2-H26: 1.096
- C3-H27: 1.092
- C3-H28: 1.090
- C3-H29: 1.089
- C4-H30: 1.096
- C4-H31: 1.093
- C5-H32: 1.096
- C6-H33: 1.088
- C6-H34: 1.089
- C6-H35: 1.091
- C7-H36: 1.101
- C8-H37: 1.092
- C8-H38: 1.091
- C9-H39: 1.090
- C9-H40: 1.094
- C10-H41: 1.090
- C10-H42: 1.091
- C11-H43: 1.097
- C13-H44: 1.090
- C13-H45: 1.090
- C15-H46: 1.077
- C17-H47: 1.077
- N18-H48: 1.011
- C20-H49: 1.092
- C20-H50: 1.090
- C20-H51: 1.089
- C21-H52: 1.090
- C21-H53: 1.089
- C21-H54: 1.090

angle: value (degrees)
- C1-C2-C3: 110.2
- C1-C2-C4: 109.8
- C3-C2-C4: 113.1
- C2-C4-C5: 115.2
- C4-C5-C6: 112.0
- C4-C5-C7: 110.2
- C6-C5-C7: 112.2
- C5-C7-C8: 115.3
- C5-C7-O22: 107.6
- C8-C7-O22: 110.0
- C7-C8-C9: 110.0
- C8-C9-C10: 110.1
- C9-C10-C11: 109.5
- C10-C11-N12: 115.7

**CC(C)C[C@@H](C)[C@@H]1CCCC[C@@H](F)C1**

bond: length (Å)
- C1-C2: 1.524
- C2-C3: 1.524
- C2-C4: 1.529
- C4-C5: 1.532
- C5-C6: 1.527
- C5-C7: 1.541
- C7-C8: 1.536
- C8-C9: 1.529
- C9-C10: 1.525
- C10-C11: 1.527
- C11-C12: 1.517
- C12-F13: 1.402
- C12-C14: 1.517
- C14-C7: 1.533
- C1-H15: 1.090
- C1-H16: 1.092
- C1-H17: 1.090
- C2-H18: 1.094
- C3-H19: 1.090
- C3-H20: 1.090
- C3-H21: 1.092
- C4-H22: 1.095
- C4-H23: 1.096
- C5-H24: 1.095
- C6-H25: 1.090
- C6-H26: 1.089
- C6-H27: 1.091
- C7-H28: 1.093
- C8-H29: 1.094
- C8-H30: 1.092
- C9-H31: 1.095
- C9-H32: 1.092
- C10-H33: 1.091
- C10-H34: 1.094
- C11-H35: 1.093
- C11-H36: 1.090
- C12-H37: 1.093
- C14-H38: 1.091
- C14-H39: 1.093

angle: value (degrees)
- C1-C2-C3: 110.4
- C1-C2-C4: 112.0
- C3-C2-C4: 109.5
- C2-C4-C5: 117.2
- C4-C5-C6: 108.8
- C4-C5-C7: 113.2
- C6-C5-C7: 112.7
- C5-C7-C8: 112.8
- C5-C7-C14: 109.5
- C8-C7-C14: 114.5
- C7-C8-C9: 113.1
- C8-C9-C10: 115.6
- C9-C10-C11: 115.6
- C10-C11-C12: 112.2

**CC(C)C[C@@H](C)[C@@H]1CCCC[C@H](F)C1**

bond: length (Å)
- C1-C2: 1.524
- C2-C3: 1.524
- C2-C4: 1.528
- C4-C5: 1.531
- C5-C6: 1.527
- C5-C7: 1.540
- C7-C8: 1.535
- C8-C9: 1.531
- C9-C10: 1.531
- C10-C11: 1.529
- C11-C12: 1.516
- C12-F13: 1.400
- C12-C14: 1.513
- C14-C7: 1.532
- C1-H15: 1.090
- C1-H16: 1.090
- C1-H17: 1.092
- C2-H18: 1.095
- C3-H19: 1.092
- C3-H20: 1.090
- C3-H21: 1.090
- C4-H22: 1.094
- C4-H23: 1.096
- C5-H24: 1.095
- C6-H25: 1.089
- C6-H26: 1.090
- C6-H27: 1.091
- C7-H28: 1.096
- C8-H29: 1.093
- C8-H30: 1.091
- C9-H31: 1.092
- C9-H32: 1.093
- C10-H33: 1.090
- C10-H34: 1.093
- C11-H35: 1.093
- C11-H36: 1.090
- C12-H37: 1.094
- C14-H38: 1.092
- C14-H39: 1.093

angle: value (degrees)
- C1-C2-C3: 110.4
- C1-C2-C4: 109.7
- C3-C2-C4: 111.9
- C2-C4-C5: 116.8
- C4-C5-C6: 109.3
- C4-C5-C7: 113.3
- C6-C5-C7: 112.6
- C5-C7-C8: 112.8
- C5-C7-C14: 110.1
- C8-C7-C14: 110.9
- C7-C8-C9: 115.0
- C8-C9-C10: 115.7
- C9-C10-C11: 115.1
- C10-C11-C12: 112.0

**CC(C)C[C@@H](C)[C@H]1CCCC[C@@H](F)C1**

bond: length (Å)
- C1-C2: 1.524
- C2-C3: 1.524
- C2-C4: 1.530
- C4-C5: 1.530
- C5-C6: 1.526
- C5-C7: 1.543
- C7-C8: 1.534
- C8-C9: 1.530
- C9-C10: 1.530
- C10-C11: 1.527
- C11-C12: 1.512
- C12-F13: 1.401
- C12-C14: 1.516
- C14-C7: 1.534
- C1-H15: 1.090
- C1-H16: 1.092
- C1-H17: 1.090
- C2-H18: 1.093
- C3-H19: 1.089
- C3-H20: 1.092
- C3-H21: 1.090
- C4-H22: 1.095
- C4-H23: 1.094
- C5-H24: 1.095
- C6-H25: 1.091
- C6-H26: 1.091
- C6-H27: 1.089
- C7-H28: 1.097
- C8-H29: 1.092
- C8-H30: 1.092
- C9-H31: 1.091
- C9-H32: 1.093
- C10-H33: 1.090
- C10-H34: 1.094
- C11-H35: 1.091
- C11-H36: 1.093
- C12-H37: 1.094
- C14-H38: 1.092
- C14-H39: 1.092

angle: value (degrees)
- C1-C2-C3: 110.3
- C1-C2-C4: 109.4
- C3-C2-C4: 112.1
- C2-C4-C5: 115.9
- C4-C5-C6: 111.6
- C4-C5-C7: 112.6
- C6-C5-C7: 111.4
- C5-C7-C8: 112.4
- C5-C7-C14: 111.2
- C8-C7-C14: 113.9
- C7-C8-C9: 116.0
- C8-C9-C10: 115.6
- C9-C10-C11: 113.0
- C10-C11-C12: 114.9